Bond dissociation enthalpies of CSC1COC(=O)C1, calculated (gas phase, 298.15 K, ±1.9 kJ/mol):

| bond | radicals formed | bond dissociation enthalpy (kJ/mol) |
| --- | --- | --- |
| C-H | CSC1[CH]OC(=O)C1 + hydrogen atom, [H] | 399 |
| C-H | [CH2]SC1COC(=O)C1 + hydrogen atom, [H] | 394 |
| C-H | CSC1[CH]C(=O)OC1 + hydrogen atom, [H] | 394 |
| C-H | CS[C]1COC(=O)C1 + hydrogen atom, [H] | 386 |
| C-S | methyl radical, [CH3] + O=C1CC([S])CO1 | 313 |
| C-S | C[S] + O=C1C[CH]CO1 | 296 |